Bond strengths of CC(C)(C)c1ccncc1[N+](=O)[O-] (computed, gas phase, 298.15 K, from a machine-learned potential, ±2 kJ/mol):

bond: radicals formed; bond dissociation enthalpy (kJ/mol)
C-H: CC(C)(C)c1[c]cncc1[N+](=O)[O-] + [H] (hydrogen atom); 466
C-H: CC(C)(C)c1ccn[c]c1[N+](=O)[O-] + [H] (hydrogen atom); 455
C-H: CC(C)(C)c1c[c]ncc1[N+](=O)[O-] + [H] (hydrogen atom); 454
C-H: [CH2]C(C)(C)c1ccncc1[N+](=O)[O-] + [H] (hydrogen atom); 423
C-C: C[C](C)C (tert-butyl radical) + O=[N+]([O-])c1[c]ccnc1; 403
C-C: [CH3] (methyl radical) + C[C](C)c1ccncc1[N+](=O)[O-]; 311
C-N: CC(C)(C)c1[c]cncc1 + O=[N+][O-]; 272